# Enthalpies of isomers (computed, gas phase, 298.15 K, from a machine-learned potential, ±0.3 kcal/mol)

## C14H11ClS

isomer: ΔH relative to the lowest isomer listed (kcal/mol)
Clc1ccc(/C=C\C=C\c2cccs2)cc1: 2.2
Clc1ccc(/C=C/C=C/c2cccs2)cc1: 0.0
Clc1ccc(/C=C/C=C\c2cccs2)cc1: 2.0
Clc1ccc(/C=C\C=C/c2cccs2)cc1: 4.7

## C9H7N5O

Oc1cnc(/C=N/c2ccnnc2)cn1: 0.0
Oc1cnc(/C=N\c2ccnnc2)cn1: 3.5